Bond strengths (computed, isolated molecules, 298.15 K, ±0.4 kcal/mol)

[N-]=[N+]=NCCCO

bond  radicals formed             bond dissociation enthalpy (kcal/mol)
C-N   [N]=[N+]=[N-] + [CH2]CCO    73.2
C-C   [CH2]N=[N+]=[N-] + [CH2]CO  82.3
C-C   [CH2]CN=[N+]=[N-] + [CH2]O  88.1
C-O   [CH2]CCN=[N+]=[N-] + [OH]   95.1
C-H   [N-]=[N+]=N[CH]CCO + [H]    91.2
C-H   [N-]=[N+]=NC[CH]CO + [H]    100.9
C-H   [N-]=[N+]=NCC[CH]O + [H]    93.8
O-H   [N-]=[N+]=NCCC[O] + [H]     105.1

[N-]=[N+]=NCCO

bond  radicals formed            bond dissociation enthalpy (kcal/mol)
C-N   [N]=[N+]=[N-] + [CH2]CO    73.4
C-C   [CH2]N=[N+]=[N-] + [CH2]O  79.4
C-O   [CH2]CN=[N+]=[N-] + [OH]   96.0
C-H   [N-]=[N+]=N[CH]CO + [H]    92.1
C-H   [N-]=[N+]=NC[CH]O + [H]    95.5
O-H   [N-]=[N+]=NCC[O] + [H]     106.7